**Calculated proton affinities (gas phase, 298.15 K, from a machine-learned potential, ±0.02 eV)**

OCc1cnccc1F:

| ion formed | atom | proton affinity (eV) |
| --- | --- | --- |
| OCc1c[nH+]ccc1F | N | 9.730 |
| [OH2+]Cc1cnccc1F | O | 8.036 |

OCc1cnccc1S:

| ion formed | atom | proton affinity (eV) |
| --- | --- | --- |
| OCc1c[nH+]ccc1S | N | 9.885 |
| [OH2+]Cc1cnccc1S | O | 8.235 |
| OCc1cnccc1[SH2+] | S | 8.157 |

Oc1ccncc1-c1ccccc1:

| ion formed | atom | proton affinity (eV) |
| --- | --- | --- |
| Oc1cc[nH+]cc1-c1ccccc1 | N | 10.018 |
| [OH2+]c1ccncc1-c1ccccc1 | O | 7.695 |

Oc1ccncc1Br:

| ion formed | atom | proton affinity (eV) |
| --- | --- | --- |
| Oc1cc[nH+]cc1Br | N | 9.607 |
| [OH2+]c1ccncc1Br | O | 7.233 |